Conformers, calculated (gas phase, atoms numbered as in the SMILES, hydrogens last, ±0.4 kJ/mol)

NCNC[C@H]1CNCOC1

conformer: shape, energy above the lowest (kJ/mol)
1: H11-N1-C2-N3 -61°; N1-C2-N3-C4 60°; C2-N3-C4-C5 176°; N3-C4-C5-C6 176°; C4 on C5 equatorial, 0.00
2: H11-N1-C2-N3 66°; N1-C2-N3-C4 176°; C2-N3-C4-C5 178°; N3-C4-C5-C6 176°; C4 on C5 equatorial, 1.65
3: H11-N1-C2-N3 174°; N1-C2-N3-C4 -176°; C2-N3-C4-C5 -178°; N3-C4-C5-C6 64°; C4 on C5 equatorial, 1.91
4: H11-N1-C2-N3 -51°; N1-C2-N3-C4 -179°; C2-N3-C4-C5 -79°; N3-C4-C5-C6 180°; C4 on C5 equatorial, 3.59
5: H11-N1-C2-N3 177°; N1-C2-N3-C4 177°; C2-N3-C4-C5 59°; N3-C4-C5-C6 59°; C4 on C5 equatorial, 5.76

CS(=O)(=O)/C=C/C(=O)OO

1: C1-S2-C5-C6 -118°; C5-C6-C7-O8 -1°; C6-C7-O9-O10 180°; C7-O9-O10-H16 1°; hydrogen bond O10-H···O8 1.85 Å, 0.00
2: C1-S2-C5-C6 118°; C5-C6-C7-O8 -174°; C6-C7-O9-O10 -180°; C7-O9-O10-H16 0°; hydrogen bond O10-H···O8 1.85 Å, 4.54

CS(=O)(=O)/C=C\C(=O)OO

1: C1-S2-C5-C6 -94°; C5-C6-C7-O8 -118°; C6-C7-O9-O10 179°; C7-O9-O10-H16 2°; hydrogen bond O10-H···O8 1.87 Å, 0.00
2: C1-S2-C5-C6 84°; C5-C6-C7-O8 -53°; C6-C7-O9-O10 177°; C7-O9-O10-H16 4°; hydrogen bond O10-H···O8 1.87 Å, 0.13
3: C1-S2-C5-C6 83°; C5-C6-C7-O8 -86°; C6-C7-O9-O10 -12°; C7-O9-O10-H16 -79°; hydrogen bond O10-H···O3 1.95 Å, 3.22

O=[N+]([O-])c1ccc(CO[SiH2][C@H]2CO2)cc1

1: O1-N2-C4-C5 -1°; C6-C7-C8-O9 -113°; C7-C8-O9-Si10 68°; C8-O9-Si10-C11 54°; O9-Si10-C11-C12 -135°, 0.00
2: O1-N2-C4-C5 -179°; C6-C7-C8-O9 -57°; C7-C8-O9-Si10 -98°; C8-O9-Si10-C11 51°; O9-Si10-C11-C12 -139°, 0.14
3: O1-N2-C4-C5 -1°; C6-C7-C8-O9 -128°; C7-C8-O9-Si10 119°; C8-O9-Si10-C11 -69°; O9-Si10-C11-C12 -21°, 0.26
4: O1-N2-C4-C5 180°; C6-C7-C8-O9 -2°; C7-C8-O9-Si10 167°; C8-O9-Si10-C11 58°; O9-Si10-C11-C12 -134°, 2.00